**Calculated dissociation curves (isolated molecules, molecules kept rigid in the shapes that they have in contact, zero with the same shapes far apart, from a machine-learned potential, ±0.004 eV)**

O=C(O)/C=C/Cl and acetylene (C#C), H···C:

| distance (Å) | energy (eV) |
| --- | --- |
| 1.86 | -0.103 |
| 2.06 | -0.200 |
| 2.26 | -0.222 |
| 2.46 | -0.210 |
| 2.66 | -0.183 |
| 2.96 | -0.140 |
| 3.26 | -0.102 |
| 3.76 | -0.059 |
| 4.26 | -0.035 |
| 5.26 | -0.013 |
| 6.26 | -0.005 |
| 8.26 | -0.001 |

CC[C@@H](C)CCl and hydrogen bromide (Br), Cl···Br:

| distance (Å) | energy (eV) |
| --- | --- |
| 3.37 | -0.080 |
| 3.57 | -0.158 |
| 3.77 | -0.175 |
| 3.97 | -0.165 |
| 4.17 | -0.144 |
| 4.47 | -0.110 |
| 4.77 | -0.081 |
| 5.27 | -0.048 |
| 5.77 | -0.029 |
| 6.77 | -0.012 |
| 7.77 | -0.005 |
| 9.77 | -0.002 |

CO/C=C/CO and ethane (CC), C···C:

| distance (Å) | energy (eV) |
| --- | --- |
| 3.42 | -0.044 |
| 3.62 | -0.094 |
| 3.82 | -0.105 |
| 4.02 | -0.098 |
| 4.22 | -0.085 |
| 4.52 | -0.063 |
| 4.82 | -0.045 |
| 5.32 | -0.025 |
| 5.82 | -0.014 |
| 6.82 | -0.006 |
| 7.82 | -0.003 |
| 9.82 | -0.001 |

CC(=O)C(C)=S and N-methylacetamide (CNC(C)=O), C···O:

| distance (Å) | energy (eV) |
| --- | --- |
| 2.57 | -0.179 |
| 2.77 | -0.260 |
| 2.97 | -0.280 |
| 3.17 | -0.267 |
| 3.37 | -0.241 |
| 3.67 | -0.195 |
| 3.97 | -0.152 |
| 4.47 | -0.099 |
| 4.97 | -0.065 |
| 5.97 | -0.029 |
| 6.97 | -0.016 |
| 8.97 | -0.006 |

CCNC(=O)O and toluene (Cc1ccccc1), H···C:

| distance (Å) | energy (eV) |
| --- | --- |
| 2.14 | -0.135 |
| 2.34 | -0.237 |
| 2.54 | -0.260 |
| 2.74 | -0.247 |
| 2.94 | -0.219 |
| 3.24 | -0.172 |
| 3.54 | -0.130 |
| 4.04 | -0.080 |
| 4.54 | -0.049 |
| 5.54 | -0.019 |
| 6.54 | -0.008 |
| 8.54 | -0.002 |

N/N=C/[C@@H]1CO1 and c1cnc[nH]1, C···N:

| distance (Å) | energy (eV) |
| --- | --- |
| 2.74 | -0.225 |
| 2.94 | -0.361 |
| 3.14 | -0.393 |
| 3.34 | -0.374 |
| 3.54 | -0.335 |
| 3.84 | -0.269 |
| 4.14 | -0.210 |
| 4.64 | -0.139 |
| 5.14 | -0.093 |
| 6.14 | -0.047 |
| 7.14 | -0.027 |
| 9.14 | -0.011 |